## Reaction energies (calculated, gas phase, 298.15 K, ±0.03 eV)

reaction	type	reaction enthalpy (eV)	ΔG (eV)
FC(F)C1CNSC1 + chlorine (ClCl) = FC(F)C1CNSC1Cl + hydrogen chloride (Cl)	chlorination of a saturated carbon	-1.202	-1.181
FC(F)C1CNSC1 + methane (C) = CC1CNSC1 + FCF	exchange of groups with methane	0.368	0.285
FC(F)C1CNSC1 + chlorine (ClCl) = FC(F)C1CSNC1Cl + hydrogen chloride (Cl)	chlorination of a saturated carbon	-1.292	-1.273
CN=C(C)C(=O)O + chlorine (ClCl) = CC(=NCCl)C(=O)O + hydrogen chloride (Cl)	chlorination of a saturated carbon	-1.148	-1.120
CN=C(C)C(=O)O + methylamine (CN) = CN=C(C)C(=O)NC + water (O)	condensation of the acid with methylamine	-0.375	-0.364
CN=C(C)C(=O)O + hydrogen ([H][H]) = CNC(C)C(=O)O	hydrogenation of the C=N bond	-0.851	-0.431
CN=C(C)C(=O)O + chlorine (ClCl) = CN=C(CCl)C(=O)O + hydrogen chloride (Cl)	chlorination of a saturated carbon	-0.893	-0.859
CN=C(C)C(=O)O + methanol (CO) = CN=C(C)C(=O)OC + water (O)	esterification with methanol	-0.014	0.027
CN=C(C)C(=O)O + methane (C) = acetic acid (CC(=O)O) + CC=NC	exchange of groups with methane	0.170	0.078
CN=C(C)C(=O)O = CC=NC + carbon dioxide (O=C=O)	loss of carbon dioxide	-0.224	-0.663
C1CSc2snnc2C1 + hydrogen peroxide (OO) = O=S1CCCc2nnsc21 + water (O)	oxidation of the sulfur atom with hydrogen peroxide	-2.020	-1.962
C1CSc2snnc2C1 + chlorine (ClCl) = ClC1CSc2snnc2C1 + hydrogen chloride (Cl)	chlorination of a saturated carbon	-1.286	-1.263
C1CSc2snnc2C1 + chlorine (ClCl) = ClC1CCc2nnsc2S1 + hydrogen chloride (Cl)	chlorination of a saturated carbon	-1.213	-1.178
acetylcyclohexane (CC(=O)C1CCCCC1) + methylamine (CN) = CN=C(C)C1CCCCC1 + water (O)	imine formation with methylamine	0.212	0.312
acetylcyclohexane (CC(=O)C1CCCCC1) + hydrogen ([H][H]) = CC(O)C1CCCCC1	hydrogenation of the C=O bond	-0.510	-0.097
acetylcyclohexane (CC(=O)C1CCCCC1) + methanol (CO) = COC(C)(O)C1CCCCC1	addition of methanol to the carbonyl group	-0.367	0.249
acetylcyclohexane (CC(=O)C1CCCCC1) + chlorine (ClCl) = O=C(CCl)C1CCCCC1 + hydrogen chloride (Cl)	chlorination of a saturated carbon	-1.087	-1.053
acetylcyclohexane (CC(=O)C1CCCCC1) + methane (C) = methylcyclohexane (CC1CCCCC1) + acetaldehyde (CC=O)	exchange of groups with methane	0.364	0.295
acetylcyclohexane (CC(=O)C1CCCCC1) + water (O) = CC(O)(O)C1CCCCC1	hydration of the carbonyl group	-0.224	0.313
acetylcyclohexane (CC(=O)C1CCCCC1) + chlorine (ClCl) = CC(=O)C1CCCC(Cl)C1 + hydrogen chloride (Cl)	chlorination of a saturated carbon	-1.413	-1.378
acetylcyclohexane (CC(=O)C1CCCCC1) + hydrogen cyanide (C#N) = CC(O)(C#N)C1CCCCC1	addition of hydrogen cyanide to the carbonyl group	-0.490	0.026